Enthalpies of isomers of C4H5F3N2O (calculated, gas phase, 298.15 K, from a machine-learned potential, ±1.9 kJ/mol)

isomer	enthalpy above the lowest of these (kJ/mol)
N/N=C/C=C\OC(F)(F)F	182
FC(F)(F)O[C@@H]1CCN=N1	143
FC(F)(F)OC1=NNCC1	135
NCC(=O)/N=C/C(F)(F)F	91
N#C[C@@H](CN)OC(F)(F)F	74
N#C[C@@](N)(CO)C(F)(F)F	69
N#C[C@@H](N)COC(F)(F)F	62
NC(=O)[C@@H]1N[C@H]1C(F)(F)F	51
C[C@@](N)(C#N)OC(F)(F)F	50
N#C[C@@](N)(O)CC(F)(F)F	47
N[C@@H]1NC(=O)[C@H]1C(F)(F)F	35
N=C(CC(N)=O)C(F)(F)F	0